Addition of methanol to the carbonyl group with CO by substituent (computed, gas phase, 298.15 K, machine-learned potential, ±2 kJ/mol)

substituent: molecule, product, reaction enthalpy (kJ/mol)
- methylsulfonyl: CS(=O)(=O)CC(=O)CF, COC(O)(CF)CS(C)(=O)=O, -64.6
- mercapto: O=C(CF)CS, COC(O)(CF)CS, -56.7
- methoxycarbonyl: COC(=O)CC(=O)CF, COC(=O)CC(O)(CF)OC, -48.0
- methylthio: CSCC(=O)CF, COC(O)(CF)CSC, -50.9
- azido: [N-]=[N+]=NCC(=O)CF, COC(O)(CF)CN=[N+]=[N-], -57.1
- bromo: O=C(CF)CBr, COC(O)(CF)CBr, -54.6
- benzyl: O=C(CF)CCc1ccccc1, COC(O)(CF)CCc1ccccc1, -37.7
- amino: NCC(=O)CF, COC(O)(CN)CF, -56.1